# Calculated conformers (gas phase, atoms numbered as in the SMILES, hydrogens last, from a machine-learned potential, ±0.1 kcal/mol)

## FC(F)[C@H]1C[C@H]1/C=C/[SiH3]

{"conformer": "1", "shape": "F1-C2-C4-C5 86°; C5-C6-C7-C8 -19°", "energy_above_the_lowest_kcal_per_mol": 0.00}
{"conformer": "2", "shape": "F1-C2-C4-C5 -23°; C5-C6-C7-C8 -147°", "energy_above_the_lowest_kcal_per_mol": 0.34}
{"conformer": "3", "shape": "F1-C2-C4-C5 -161°; C5-C6-C7-C8 118°", "energy_above_the_lowest_kcal_per_mol": 1.42}
{"conformer": "4", "shape": "F1-C2-C4-C5 99°; C5-C6-C7-C8 -18°", "energy_above_the_lowest_kcal_per_mol": 2.02}

## FC(F)[C@H]1C[C@H]1/C=C\[SiH3]

{"conformer": "1", "shape": "F1-C2-C4-C5 88°; C5-C6-C7-C8 -43°", "energy_above_the_lowest_kcal_per_mol": 0.00}
{"conformer": "2", "shape": "F1-C2-C4-C5 -141°; C5-C6-C7-C8 -149°", "energy_above_the_lowest_kcal_per_mol": 0.12}
{"conformer": "3", "shape": "F1-C2-C4-C5 88°; C5-C6-C7-C8 156°", "energy_above_the_lowest_kcal_per_mol": 0.36}
{"conformer": "4", "shape": "F1-C2-C4-C5 -147°; C5-C6-C7-C8 -55°", "energy_above_the_lowest_kcal_per_mol": 1.49}

## OC[C@H]1CCc2[nH]ccc21

{"conformer": "1", "shape": "H11-O1-C2-C3 -49°; O1-C2-C3-C4 -61°", "energy_above_the_lowest_kcal_per_mol": 0.00}
{"conformer": "2", "shape": "H11-O1-C2-C3 65°; O1-C2-C3-C4 -178°", "energy_above_the_lowest_kcal_per_mol": 1.17}
{"conformer": "3", "shape": "H11-O1-C2-C3 180°; O1-C2-C3-C4 63°", "energy_above_the_lowest_kcal_per_mol": 1.57}
{"conformer": "4", "shape": "H11-O1-C2-C3 -65°; O1-C2-C3-C4 65°", "energy_above_the_lowest_kcal_per_mol": 1.67}
{"conformer": "5", "shape": "H11-O1-C2-C3 -61°; O1-C2-C3-C4 179°", "energy_above_the_lowest_kcal_per_mol": 1.91}